Calculated proton affinity by substituent (isolated molecules, 298.15 K, from a machine-learned potential, ±0.02 eV):

substituent: molecule; product; proton affinity (eV)
fluoro: O=S(=O)(CC(F)(F)F)NCF; O=S(=[OH+])(CC(F)(F)F)NCF; 7.726
cyano: N#CCNS(=O)(=O)CC(F)(F)F; N#CCNS(=O)(=[OH+])CC(F)(F)F; 7.729
chloro: O=S(=O)(CC(F)(F)F)NCCl; O=S(=[OH+])(CC(F)(F)F)NCCl; 7.803
nitro: O=[N+]([O-])CNS(=O)(=O)CC(F)(F)F; O=[N+]([O-])CNS(=O)(=[OH+])CC(F)(F)F; 7.811
bromo: O=S(=O)(CC(F)(F)F)NCBr; O=S(=[OH+])(CC(F)(F)F)NCBr; 7.815
ethynyl: C#CCNS(=O)(=O)CC(F)(F)F; C#CCNS(=O)(=[OH+])CC(F)(F)F; 7.960
mercapto: O=S(=O)(CC(F)(F)F)NCS; O=S(=[OH+])(CC(F)(F)F)NCS; 8.052
H: CNS(=O)(=O)CC(F)(F)F; CNS(=O)(=[OH+])CC(F)(F)F; 8.053
methyl: CCNS(=O)(=O)CC(F)(F)F; CCNS(=O)(=[OH+])CC(F)(F)F; 8.074
vinyl: C=CCNS(=O)(=O)CC(F)(F)F; C=CCNS(=O)(=[OH+])CC(F)(F)F; 8.087
hydroxy: O=S(=O)(CC(F)(F)F)NCO; O=S(=[OH+])(CC(F)(F)F)NCO; 8.099
ethyl: CCCNS(=O)(=O)CC(F)(F)F; CCCNS(=O)(=[OH+])CC(F)(F)F; 8.129
isopropyl: CC(C)CNS(=O)(=O)CC(F)(F)F; CC(C)CNS(=O)(=[OH+])CC(F)(F)F; 8.151
cyclopropyl: O=S(=O)(CC(F)(F)F)NCC1CC1; O=S(=[OH+])(CC(F)(F)F)NCC1CC1; 8.165
methylthio: CSCNS(=O)(=O)CC(F)(F)F; CSCNS(=O)(=[OH+])CC(F)(F)F; 8.181
tert-butyl: CC(C)(C)CNS(=O)(=O)CC(F)(F)F; CC(C)(C)CNS(=O)(=[OH+])CC(F)(F)F; 8.223
phenyl: O=S(=O)(CC(F)(F)F)NCc1ccccc1; O=S(=[OH+])(CC(F)(F)F)NCc1ccccc1; 8.268
formyl: O=CCNS(=O)(=O)CC(F)(F)F; O=CCNS(=O)(=[OH+])CC(F)(F)F; 8.297
benzyl: O=S(=O)(CC(F)(F)F)NCCc1ccccc1; O=S(=[OH+])(CC(F)(F)F)NCCc1ccccc1; 8.453
hydroxymethyl: O=S(=O)(CC(F)(F)F)NCCO; O=S(=[OH+])(CC(F)(F)F)NCCO; 8.692